# Calculated enthalpies of isomers (gas phase, 298.15 K)

## C7H15NOSi (±0.02 eV)

isomer,enthalpy above the lowest of these (eV)
C=C[C@@H](CCO)N/C=C/[SiH3],2.644
C=C[C@@H](OC=N)[Si](C)(C)C,1.137
CC(=O)/C=N/C[Si](C)(C)C,0.570
C[Si](C)(C)[C@@H](CO)CC#N,0.320
C[C@@H]1NC(=O)[C@H]1[Si](C)(C)C,0.000

## C9H11NO4 (±0.01 eV)

isomer,enthalpy above the lowest of these (eV)
O=C(O)[C@@H](O)[C@@H](O)Cc1ccncc1,0.027
O=C(O)[C@@H](O)[C@H](O)Cc1ccncc1,0.000

## C14H22N2S (±0.012 eV)

isomer,enthalpy above the lowest of these (eV)
c1nc(C[C@@H]2CCC[C@H]3CCCC[C@H]3S2)c[nH]1,0.102
c1nc(C[C@@H]2CCC[C@@H]3CCCC[C@H]3S2)c[nH]1,0.083
c1nc(C[C@@H]2CCC[C@@H]3CCCC[C@@H]3S2)c[nH]1,0.070
c1nc(C[C@@H]2CCC[C@H]3CCCC[C@@H]3S2)c[nH]1,0.000

## C12H13FO (±0.01 eV)

isomer,enthalpy above the lowest of these (eV)
C=C(C)/C=C\[C@@H](O)c1ccc(F)cc1,0.195
C=C(C)/C=C/[C@@H](O)c1ccc(F)cc1,0.000

## C13H17N3O3S2 (±0.04 eV)

isomer,enthalpy above the lowest of these (eV)
C[C@@](CSc1ccccc1)(OCCCO)Oc1nnsn1,0.512
CS(=O)(=O)[C@@H]1C[C@H]2OCN[C@@]2(/N=C/c2ccnc(S)c2)C1,0.000

## C12H10ClNS (±0.03 eV)

isomer,enthalpy above the lowest of these (eV)
Clc1ccc([C@@H]2CN2c2cccs2)cc1,0.298
Clc1ccc([C@@H]2N[C@H]2c2cccs2)cc1,0.000

## C11H22Si (±0.01 eV)

isomer,enthalpy above the lowest of these (eV)
C[Si](C)(C)[C@@H]1CC[C@@H](C2CC2)C1,0.017
C[Si](C)(C)[C@@H]1CC[C@H](C2CC2)C1,0.000

## C12H17F2N3O4S (±0.014 eV)

isomer,enthalpy above the lowest of these (eV)
C[C@@H]1C[C@@H]2[C@](C(F)F)(O1)[C@]2(O)S(=O)(=O)c1cn[nH]c1N(C)C,0.063
C[C@@H]1C[C@H]2[C@@](C(F)F)(O1)[C@]2(O)S(=O)(=O)c1cn[nH]c1N(C)C,0.000